# Isomers, computed (gas phase, 298.15 K)

## C7H12N4OS (±2 kJ/mol)

isomer: enthalpy above the lowest of these (kJ/mol)
- N#CNN(C=O)[C@H]1CCNCSC1: 175
- NCCc1ncc(N)c(SCO)n1: 0
- CNc1nc(NO)c(C)nc1SC: 137
- C1CC(CNc2nnsn2)CCO1: 94
- O[C@H](c1nnns1)[C@@H]1CCCNC1: 142

## C10H16O3 (±1 kJ/mol)

- COC(=O)[C@H]1CCC[C@H](C2CC2)O1: 0
- COC(=O)[C@H]1CCC[C@@H](C2CC2)O1: 2

## C14H10BF3N2O4 (±1.4 kJ/mol)

- OB(O)c1cc(OC(F)(F)F)c2[nH]cc(/C=C/c3ncco3)c2c1: 0
- OB(O)c1cc(OC(F)(F)F)c2[nH]cc(/C=C\c3ncco3)c2c1: 18

## C6H11NO2S (±0.8 kJ/mol)

- C=CC/C=N\CS(C)(=O)=O: 12
- C=CC/C=N/CS(C)(=O)=O: 0

## C3H4FN3 (±1.4 kJ/mol)

- [N-]=[N+]=N/C=C/CF: 227
- Nc1c[nH]c(F)n1: 0
- FCc1cnn[nH]1: 108
- Nc1ncc(F)[nH]1: 12
- Nc1cc(F)[nH]n1: 55

## C9H9NO3S (±1 kJ/mol)

- CC(=O)/C=N/OC(=O)Cc1cccs1: 0
- CC(=O)/C=N\OC(=O)Cc1cccs1: 16